Reaction enthalpies from bond strengths (calculated, isolated molecules, 298.15 K, bond dissociation enthalpies in kcal/mol, ±0.5 kcal/mol)

CC#CC=C(O)CCN + hydrogen sulfide, S -> CC#CC=C(O)S + ethylamine, CCN; broken C-C in CC#CC=C(O)CCN 108.6, S-H in hydrogen sulfide, S 90.9; formed C-S in CC#CC=C(O)S 89.7, C-H in ethylamine, CCN 101.7; ΔH 199.5 - 191.4 = 8.1 kcal/mol

O=C1NC(Br)C1[N+](=O)[O-] + methane, C -> nitromethane, C[N+](=O)[O-] + O=C1CC(Br)N1; broken N-C in O=C1NC(Br)C1[N+](=O)[O-] 54.7, C-H in methane, C 104.7; formed N-C in nitromethane, C[N+](=O)[O-] 60.5, C-H in O=C1CC(Br)N1 100.7; ΔH 159.4 - 161.2 = -1.8 kcal/mol

CSc1cnc(OC(C)=O)cn1 + water, O -> acetic acid, CC(=O)O + CSc1cnc(O)cn1; broken C-O in CSc1cnc(OC(C)=O)cn1 73.5, O-H in water, O 118.6; formed C-O in acetic acid, CC(=O)O 109.3, O-H in CSc1cnc(O)cn1 89.0; ΔH 192.1 - 198.3 = -6.2 kcal/mol